Enthalpies of isomers (calculated, gas phase, 298.15 K):

C6H7N3OS2 (±0.5 kcal/mol):

isomer: ΔH relative to the lowest isomer listed (kcal/mol)
- CSc1snnc1/C=C/C=N/O: 88.4
- C(=C\[C@@H]1CSCS1)/c1nnno1: 79.7
- O=C[C@@H]1SC[C@@H]1Sc1cnn[nH]1: 67.9
- NC(=O)NC(=S)Nc1cccs1: 0.0

C14H18ClNO (±0.7 kcal/mol):

- C=C[C@@H](OC/C=C/c1ccc(Cl)cc1)N(C)C: 70.3
- C[C@@H](c1cccnc1)[C@H]1CCC[C@@](Cl)(C=O)C1: 23.2
- NC(=O)[C@@H]1CCC[C@H](Cc2cccc(Cl)c2)C1: 0.0

C10H10ClNO3S (±0.3 kcal/mol):

- CS(=O)(=O)[C@@H]1C(=O)N[C@@H]1c1ccc(Cl)cc1: 3.0
- CS(=O)(=O)[C@@H]1C(=O)N[C@H]1c1ccc(Cl)cc1: 0.0